**Electron affinities of radicals (computed, gas phase, 298.15 K, ±2 kJ/mol)**

| radical | anion | electron affinity (kJ/mol) |
| --- | --- | --- |
| CP(C)C1CCC2CCCC2[N]C1 | CP(C)C1CCC2CCCC2[N-]C1 | 96 |